Electron affinities of radicals (calculated, gas phase, 298.15 K, ±0.02 eV)

radical	anion	electron affinity (eV)
CCC1CCCCC1[NH]	CCC1CCCCC1[NH-]	0.965
CCC1CCCCC1[N]C(C)=O	CCC1CCCCC1[N-]C(C)=O	2.764
[CH2]C(=O)NC1CCCCC1CC	[CH2-]C(=O)NC1CCCCC1CC	1.575
[CH2]C(=O)OC1CCCCC1CC	[CH2-]C(=O)OC1CCCCC1CC	1.841